Computed positions (Å), relaxed molecules. Atoms in the order of the SMILES, hydrogens last

COC(=O)[C@H](O)/C=C\C(=O)CN

C5 [C@H]: H16, O6, C7 anticlockwise seen from C3
C7=C8 Z: C5 and C9 on the same side

C1: at (-3.292, 0.390, 0.539)
O2: at (-1.943, 0.315, 0.054)
C3: at (-1.813, 0.511, -1.249)
O4: at (-2.728, 0.718, -2.011)
C5: at (-0.365, 0.470, -1.721)
O6: at (-0.340, 0.653, -3.115)
C7: at (0.270, -0.848, -1.388)
C8: at (1.069, -1.127, -0.352)
C9: at (1.514, -0.166, 0.684)
O10: at (1.070, 0.960, 0.799)
C11: at (2.599, -0.683, 1.617)
N12: at (3.048, 0.237, 2.636)
H13: at (-3.221, 0.245, 1.609)
H14: at (-3.718, 1.361, 0.306)
H15: at (-3.896, -0.388, 0.082)
H16: at (0.158, 1.278, -1.206)
H17: at (-1.254, 0.812, -3.380)
H18: at (0.051, -1.627, -2.110)
H19: at (1.472, -2.130, -0.271)
H20: at (3.447, -0.997, 1.002)
H21: at (2.223, -1.598, 2.085)
H22: at (2.257, 0.534, 3.192)
H23: at (3.393, 1.081, 2.196)

C#CCc1ccc(OC(C)=O)cc1

C1: at (-2.399, -2.609, 3.527)
C2: at (-1.764, -2.727, 2.509)
C3: at (-0.997, -2.862, 1.275)
C4: at (-0.436, -1.565, 0.729)
C5: at (0.278, -1.600, -0.470)
C6: at (0.819, -0.448, -1.017)
C7: at (0.639, 0.757, -0.352)
O8: at (1.225, 1.928, -0.828)
C9: at (0.798, 2.395, -2.035)
C10: at (1.573, 3.619, -2.418)
O11: at (-0.066, 1.876, -2.683)
C12: at (-0.064, 0.821, 0.835)
C13: at (-0.600, -0.346, 1.376)
H14: at (-2.963, -2.517, 4.421)
H15: at (-1.633, -3.322, 0.517)
H16: at (-0.174, -3.560, 1.450)
H17: at (0.411, -2.543, -0.984)
H18: at (1.366, -0.476, -1.948)
H19: at (1.075, 4.113, -3.243)
H20: at (1.675, 4.288, -1.569)
H21: at (2.573, 3.316, -2.727)
H22: at (-0.184, 1.773, 1.332)
H23: at (-1.152, -0.305, 2.304)